Proton affinities, calculated (gas phase, 298.15 K, from a machine-learned potential, ±0.5 kcal/mol):

CC(=O)COC(=O)c1cccc(CO)c1:

{"ion_formed": "CC(=O)COC(=[OH+])c1cccc(CO)c1", "atom": "O", "proton_affinity_kcal_per_mol": 210.9}
{"ion_formed": "CC(=O)COC(=O)c1cccc(C[OH2+])c1", "atom": "O", "proton_affinity_kcal_per_mol": 195.9}
{"ion_formed": "CC(=O)C[OH+]C(=O)c1cccc(CO)c1", "atom": "O", "proton_affinity_kcal_per_mol": 194.1}

CN(C)CC(=O)NCC=O:

{"ion_formed": "C[NH+](C)CC(=O)NCC=O", "atom": "N", "proton_affinity_kcal_per_mol": 230.7}

O=[N+]([O-])c1cc(C2CC2)on1:

{"ion_formed": "O=[N+]([O-])c1cc(C2CC2)o[nH+]1", "atom": "N", "proton_affinity_kcal_per_mol": 197.8}

CC#CC(O)C(=O)CC1CCC1:

{"ion_formed": "CC#CC(O)C(=[OH+])CC1CCC1", "atom": "O", "proton_affinity_kcal_per_mol": 205.5}

CN(C)CC(=O)NCCc1ccccc1:

{"ion_formed": "C[NH+](C)CC(=O)NCCc1ccccc1", "atom": "N", "proton_affinity_kcal_per_mol": 233.0}
{"ion_formed": "CN(C)CC(=[OH+])NCCc1ccccc1", "atom": "O", "proton_affinity_kcal_per_mol": 225.9}

CSc1cccnc1SC:

{"ion_formed": "CSc1ccc[nH+]c1SC", "atom": "N", "proton_affinity_kcal_per_mol": 224.1}
{"ion_formed": "CSc1ncccc1[SH+]C", "atom": "S", "proton_affinity_kcal_per_mol": 202.0}
{"ion_formed": "CSc1cccnc1[SH+]C", "atom": "S", "proton_affinity_kcal_per_mol": 201.9}

O=C(O)CC1COO1:

{"ion_formed": "OC(=[OH+])CC1COO1", "atom": "O", "proton_affinity_kcal_per_mol": 196.2}